**Conformers, calculated (gas phase, atoms numbered as in the SMILES, hydrogens last, ±0.1 kcal/mol)**

CS(=O)(=O)CC#CCS

conformer: shape | relative energy (kcal/mol)
1: C1-S2-C5-C6 -57°; C7-C8-S9-H17 -59° | 0.00
2: C1-S2-C5-C6 55°; C7-C8-S9-H17 -64° | 0.46
3: C1-S2-C5-C6 -58°; C7-C8-S9-H17 60° | 0.97
4: C1-S2-C5-C6 58°; C7-C8-S9-H17 61° | 1.13
5: C1-S2-C5-C6 57°; C7-C8-S9-H17 176° | 1.22

C#CC/C=C/C=N\S

1: C2-C3-C4-C5 0°; C4-C5-C6-N7 180°; C6-N7-S8-H15 180° | 0.00
2: C2-C3-C4-C5 -123°; C4-C5-C6-N7 -179°; C6-N7-S8-H15 180° | 0.85
3: C2-C3-C4-C5 0°; C4-C5-C6-N7 10°; C6-N7-S8-H15 177° | 2.85
4: C2-C3-C4-C5 123°; C4-C5-C6-N7 -13°; C6-N7-S8-H15 -176° | 3.73

CC[C@H]1CCOCS1

1: C1-C2-C3-C4 175°; C2 on C3 equatorial | 0.00
2: C1-C2-C3-C4 -60°; C2 on C3 equatorial | 0.95
3: C1-C2-C3-C4 171°; C2 on C3 axial | 1.56
4: C1-C2-C3-C4 -69°; C2 on C3 axial | 4.65
5: C1-C2-C3-C4 172° | 5.04

O=C(NCSC1CCCC1)c1cccc2ccccc12

1: O1-C2-N3-C4 13°; C2-N3-C4-S5 101°; N3-C4-S5-C6 -67°; C4-S5-C6-C7 175°; O1-C2-C11-C12 -134° | 0.00
2: O1-C2-N3-C4 7°; C2-N3-C4-S5 103°; N3-C4-S5-C6 -64°; C4-S5-C6-C7 90°; O1-C2-C11-C12 138° | 0.21
3: O1-C2-N3-C4 -13°; C2-N3-C4-S5 -99°; N3-C4-S5-C6 69°; C4-S5-C6-C7 -175°; O1-C2-C11-C12 -47° | 0.41
4: O1-C2-N3-C4 -13°; C2-N3-C4-S5 -99°; N3-C4-S5-C6 69°; C4-S5-C6-C7 -175°; O1-C2-C11-C12 -46° | 0.90
5: O1-C2-N3-C4 7°; C2-N3-C4-S5 103°; N3-C4-S5-C6 -65°; C4-S5-C6-C7 -69°; O1-C2-C11-C12 -45° | 1.46

C#CCNS(=O)(=O)c1cccc(N(C)C)c1

1: C2-C3-N4-S5 -88°; C3-N4-S5-O6 -54°; N4-S5-C8-C9 -97°; C11-C12-N13-C14 -19° | 0.00
2: C2-C3-N4-S5 -179°; C3-N4-S5-O6 -177°; N4-S5-C8-C9 -83°; C11-C12-N13-C14 -17° | 0.47
3: C2-C3-N4-S5 -177°; C3-N4-S5-O6 50°; N4-S5-C8-C9 90°; C11-C12-N13-C14 17° | 0.53
4: C2-C3-N4-S5 -178°; C3-N4-S5-O6 -177°; N4-S5-C8-C9 -80°; C11-C12-N13-C14 15° | 0.55

F[C@H]1CCC[C@@H](Cl)N1

1: F1 on C2 axial; Cl7 on C6 axial | 0.00
2: F1 on C2 equatorial; Cl7 on C6 equatorial | 7.24